Bond strengths, computed (gas phase, 298.15 K, from a machine-learned potential, ±0.5 kcal/mol):

O=CC=CC1CC1F

{"bond": "C-H", "radicals_formed": "O=[C]C=CC1CC1F + [H]", "bond_dissociation_enthalpy_kcal_per_mol": 90.4}
{"bond": "C-H", "radicals_formed": "O=CC=C[C]1CC1F + [H]", "bond_dissociation_enthalpy_kcal_per_mol": 94.5}
{"bond": "C-C", "radicals_formed": "[CH]=O + [CH]=CC1CC1F", "bond_dissociation_enthalpy_kcal_per_mol": 98.4}
{"bond": "C-H", "radicals_formed": "O=CC=CC1C[C]1F + [H]", "bond_dissociation_enthalpy_kcal_per_mol": 106.9}
{"bond": "C-H", "radicals_formed": "O=CC=[C]C1CC1F + [H]", "bond_dissociation_enthalpy_kcal_per_mol": 108.4}
{"bond": "C-H", "radicals_formed": "O=CC=CC1[CH]C1F + [H]", "bond_dissociation_enthalpy_kcal_per_mol": 108.5}
{"bond": "C-C", "radicals_formed": "[CH]=CC=O + FC1[CH]C1", "bond_dissociation_enthalpy_kcal_per_mol": 112.3}
{"bond": "C-H", "radicals_formed": "O=C[C]=CC1CC1F + [H]", "bond_dissociation_enthalpy_kcal_per_mol": 113.1}
{"bond": "C-F", "radicals_formed": "O=CC=CC1[CH]C1 + [F]", "bond_dissociation_enthalpy_kcal_per_mol": 119.0}

COC(C)CCF

{"bond": "C-O", "radicals_formed": "[CH3] + CC([O])CCF", "bond_dissociation_enthalpy_kcal_per_mol": 83.9}
{"bond": "C-C", "radicals_formed": "CO[CH]CCF + [CH3]", "bond_dissociation_enthalpy_kcal_per_mol": 86.6}
{"bond": "C-O", "radicals_formed": "C[O] + C[CH]CCF", "bond_dissociation_enthalpy_kcal_per_mol": 87.0}
{"bond": "C-C", "radicals_formed": "C[CH]OC + [CH2]CF", "bond_dissociation_enthalpy_kcal_per_mol": 87.0}
{"bond": "C-C", "radicals_formed": "[CH2]C(C)OC + [CH2]F", "bond_dissociation_enthalpy_kcal_per_mol": 93.8}
{"bond": "C-H", "radicals_formed": "CO[C](C)CCF + [H]", "bond_dissociation_enthalpy_kcal_per_mol": 95.5}
{"bond": "C-H", "radicals_formed": "[CH2]OC(C)CCF + [H]", "bond_dissociation_enthalpy_kcal_per_mol": 96.8}
{"bond": "C-H", "radicals_formed": "COC(C)C[CH]F + [H]", "bond_dissociation_enthalpy_kcal_per_mol": 100.0}
{"bond": "C-H", "radicals_formed": "COC(C)[CH]CF + [H]", "bond_dissociation_enthalpy_kcal_per_mol": 101.4}
{"bond": "C-H", "radicals_formed": "[CH2]C(CCF)OC + [H]", "bond_dissociation_enthalpy_kcal_per_mol": 102.1}
{"bond": "C-F", "radicals_formed": "[CH2]CC(C)OC + [F]", "bond_dissociation_enthalpy_kcal_per_mol": 113.8}

CC(C)(C)CSCC#N

{"bond": "C-S", "radicals_formed": "CC(C)(C)C[S] + [CH2]C#N", "bond_dissociation_enthalpy_kcal_per_mol": 64.2}
{"bond": "C-S", "radicals_formed": "[CH2]C(C)(C)C + N#CC[S]", "bond_dissociation_enthalpy_kcal_per_mol": 76.9}
{"bond": "C-C", "radicals_formed": "C[C](C)C + [CH2]SCC#N", "bond_dissociation_enthalpy_kcal_per_mol": 81.2}
{"bond": "C-H", "radicals_formed": "CC(C)(C)CS[CH]C#N + [H]", "bond_dissociation_enthalpy_kcal_per_mol": 83.6}
{"bond": "C-C", "radicals_formed": "[CH3] + C[C](C)CSCC#N", "bond_dissociation_enthalpy_kcal_per_mol": 84.9}
{"bond": "C-H", "radicals_formed": "CC(C)(C)[CH]SCC#N + [H]", "bond_dissociation_enthalpy_kcal_per_mol": 95.0}
{"bond": "C-H", "radicals_formed": "[CH2]C(C)(C)CSCC#N + [H]", "bond_dissociation_enthalpy_kcal_per_mol": 102.6}
{"bond": "C-C", "radicals_formed": "[CH2]SCC(C)(C)C + [C]#N", "bond_dissociation_enthalpy_kcal_per_mol": 111.1}

O=Cc1ncccn1

{"bond": "C-C", "radicals_formed": "[CH]=O + [c]1ncccn1", "bond_dissociation_enthalpy_kcal_per_mol": 91.1}
{"bond": "C-H", "radicals_formed": "O=[C]c1ncccn1 + [H]", "bond_dissociation_enthalpy_kcal_per_mol": 91.4}
{"bond": "C-H", "radicals_formed": "O=Cc1n[c]ccn1 + [H]", "bond_dissociation_enthalpy_kcal_per_mol": 106.9}
{"bond": "C-H", "radicals_formed": "O=Cc1nc[c]cn1 + [H]", "bond_dissociation_enthalpy_kcal_per_mol": 114.7}